Calculated geometry and vibrations (gas phase, Å, at the energy minimum)

NC(=O)[C@H]1CN[C@](C=O)(CCc2ccccc2)Cc2cncnc21, C18H20N4O2

44
NC(=O)[C@H]1CN[C@](C=O)(CCc2ccccc2)Cc2cncnc21 C18H20N4O2
C -0.083 -2.547 1.195
C -0.054 0.895 -1.640
C -0.053 -1.067 1.588
H 0.060 -5.071 1.299
C -0.310 3.899 -0.756
H -0.823 5.766 2.026
C -1.340 1.713 -1.491
C -0.940 4.963 1.313
N -0.325 -4.008 -0.696
H 1.631 -1.887 -3.138
H 0.554 5.719 -0.031
H -1.100 0.528 0.863
H -1.616 2.085 -2.480
C 0.531 0.343 -0.329
H 0.947 -0.802 1.938
C -1.865 3.953 1.543
H -0.537 -5.271 -2.304
H 2.197 -0.941 0.210
H -1.088 -2.936 1.367
H 1.319 -5.301 2.467
H -2.740 2.138 0.802
C 0.936 -2.030 -1.113
C 1.568 -0.749 -0.661
H 0.307 3.880 -1.645
C -1.225 2.868 -0.531
C 0.873 -3.370 2.069
C 0.190 -2.850 -0.263
C -2.006 2.916 0.624
C 1.071 -2.478 -2.421
H -2.478 3.970 2.434
N 0.630 -4.705 2.045
H -0.268 0.047 -2.295
C -0.115 -4.333 -1.970
N -0.531 -0.222 0.495
O 1.752 -2.859 2.736
H -0.717 -0.939 2.442
N 0.553 -3.622 -2.872
H 2.229 -0.361 -1.435
H -2.146 1.054 -1.168
C -0.166 4.936 0.156
C 1.292 1.456 0.402
H 0.833 1.813 1.345
H 0.724 1.492 -2.121
O 2.331 1.917 -0.001

Harmonic vibrations (cm^-1): 24, 28, 39, 50, 59, 71, 79, 96, 131, 146, 161, 202, 229, 249, 274, 299, 319, 327, 340, 356, 404, 412, 418, 436, 456, 476, 494, 501, 529, 550, 567, 581, 609, 627, 628, 639, 691, 713, 721, 729, 751, 760, 774, 805, 835, 862, 864, 886, 909, 934, 942, 954, 956, 967, 991, 1006, 1008, 1015, 1020, 1031, 1051, 1072, 1087, 1112, 1134, 1138, 1148, 1154, 1173, 1177, 1199, 1201, 1208, 1227, 1233, 1247, 1274, 1277, 1283, 1303, 1327, 1333, 1349, 1354, 1365, 1378, 1383, 1388, 1402, 1407, 1436, 1479, 1481, 1486, 1488, 1496, 1504, 1526, 1533, 1606, 1620, 1631, 1635, 1653, 1765, 1770, 2906, 3034, 3042, 3045, 3062, 3067, 3081, 3097, 3101, 3112, 3156, 3158, 3174, 3187, 3189, 3197, 3209, 3540, 3553, 3697
Zero-point energy: 227.3 kcal/mol
Entropy at 298.15 K (vibrations below 60 cm^-1 counted as 60): 624.4 J/(mol K)
Rotational constants (GHz): 0.472, 0.148, 0.132

NC(=O)[C@H]1CN[C@@](C=O)(CCc2ccccc2)Cc2cncnc21, C18H20N4O2

44
NC(=O)[C@H]1CN[C@@](C=O)(CCc2ccccc2)Cc2cncnc21 C18H20N4O2
H 3.162 0.009 -4.991
H -1.408 2.208 1.660
C 0.365 1.865 -3.091
H -3.698 -3.714 2.155
H 0.988 0.432 -6.099
H -1.442 0.501 -0.203
C -1.663 -1.186 2.025
N -2.777 -1.881 2.292
H 2.739 2.560 -0.925
C 0.514 0.036 0.029
C 1.578 1.621 -2.450
H 2.063 1.194 0.946
H 1.163 -1.257 -1.662
H 3.535 0.764 -2.674
O -0.163 0.691 4.308
C -0.873 1.259 1.640
H 1.057 -0.542 2.039
H 0.998 2.703 -0.708
C -0.713 -3.130 1.083
H -2.955 -0.731 4.435
N -2.187 -0.198 4.809
C 0.151 1.440 -4.399
C 1.791 2.025 -1.017
C -1.251 0.280 3.952
H 0.080 1.437 2.134
N -0.629 0.894 0.256
C 0.270 -0.762 -1.241
N -1.817 -3.834 1.329
H -2.742 0.535 2.454
H -1.900 -0.367 5.757
H -0.800 1.628 -4.876
C 0.705 -1.044 1.136
O -0.824 -0.932 -1.721
H -0.424 2.370 -2.549
C -2.793 -3.163 1.934
H 1.489 -1.742 0.836
H 0.097 -3.660 0.593
C 1.822 0.835 -0.057
C -0.559 -1.791 1.423
C 1.154 0.766 -5.085
C 2.582 0.951 -3.154
H 2.627 0.148 -0.339
C 2.374 0.525 -4.460
C -1.688 0.256 2.480

Harmonic vibrations (cm^-1): 13, 21, 34, 45, 56, 72, 87, 115, 119, 133, 183, 198, 216, 258, 289, 296, 314, 341, 350, 358, 389, 407, 410, 432, 451, 466, 477, 504, 528, 548, 581, 615, 621, 625, 629, 650, 674, 709, 717, 730, 756, 760, 777, 810, 838, 856, 860, 872, 888, 933, 936, 947, 957, 964, 988, 1005, 1006, 1019, 1022, 1033, 1051, 1069, 1087, 1094, 1123, 1128, 1146, 1166, 1171, 1180, 1186, 1198, 1200, 1226, 1235, 1248, 1258, 1277, 1299, 1309, 1327, 1334, 1346, 1352, 1359, 1379, 1386, 1389, 1394, 1413, 1437, 1478, 1480, 1483, 1492, 1494, 1506, 1526, 1533, 1608, 1621, 1632, 1636, 1654, 1765, 1770, 2942, 3019, 3038, 3045, 3057, 3065, 3072, 3086, 3109, 3118, 3156, 3160, 3178, 3186, 3191, 3196, 3207, 3519, 3566, 3704
Zero-point energy: 227.2 kcal/mol
Entropy at 298.15 K (vibrations below 60 cm^-1 counted as 60): 622.6 J/(mol K)
Rotational constants (GHz): 0.501, 0.149, 0.130

NC(=O)[C@H]1CN[C@](F)([C@H](O)Br)CC[C@H]1OC(F)(F)F, C9H13BrF4N2O3

32
NC(=O)[C@H]1CN[C@](F)([C@H](O)Br)CC[C@H]1OC(F)(F)F C9H13BrF4N2O3
C 1.552 0.062 0.064
C -1.870 0.193 2.660
H -2.482 0.270 -0.407
C 0.708 1.233 0.567
O -0.674 -2.122 -3.669
F -1.911 -0.815 3.514
C 0.072 -1.057 -3.239
H -1.242 1.015 -1.400
H -0.250 -2.923 -3.339
Br 1.750 -0.928 -4.290
H 1.770 0.053 2.654
H -1.668 -1.623 -1.481
F 0.885 -2.461 -1.556
N 1.847 1.050 2.738
H 0.792 2.033 -0.169
H 1.370 -0.846 0.648
H -0.733 -1.648 -0.010
F -1.646 1.315 3.346
C -1.407 0.318 -0.576
C -0.777 0.907 0.680
N 1.309 -0.162 -1.356
F -3.080 0.321 2.101
H -1.299 1.820 0.967
C 0.381 -1.132 -1.740
C 1.167 1.858 1.879
O -0.913 -0.061 1.760
O 0.945 3.028 2.117
C -0.907 -1.083 -0.924
H 2.151 -0.212 -1.907
H 2.604 0.312 0.186
H 2.013 1.424 3.657
H -0.456 -0.140 -3.477

Harmonic vibrations (cm^-1): 24, 34, 38, 48, 56, 72, 104, 133, 161, 168, 212, 225, 240, 262, 285, 313, 338, 366, 381, 396, 421, 438, 451, 479, 499, 508, 532, 557, 572, 608, 633, 641, 654, 664, 698, 712, 747, 764, 868, 879, 895, 936, 952, 964, 994, 1023, 1067, 1089, 1114, 1118, 1141, 1155, 1168, 1197, 1227, 1243, 1251, 1274, 1283, 1294, 1314, 1326, 1336, 1376, 1380, 1385, 1387, 1401, 1415, 1432, 1444, 1482, 1498, 1519, 1529, 1636, 1770, 3028, 3058, 3082, 3083, 3092, 3109, 3110, 3130, 3151, 3579, 3587, 3719, 3776
Zero-point energy: 151.1 kcal/mol
Entropy at 298.15 K (vibrations below 60 cm^-1 counted as 60): 591.9 J/(mol K)
Rotational constants (GHz): 0.587, 0.143, 0.127

NC(=O)[C@H]1CN[C@@](F)([C@H](O)Br)CC[C@H]1OC(F)(F)F, C9H13BrF4N2O3

32
NC(=O)[C@H]1CN[C@@](F)([C@H](O)Br)CC[C@H]1OC(F)(F)F C9H13BrF4N2O3
H -1.614 3.597 -2.057
F -0.089 -0.141 -4.105
N -1.115 -0.363 1.569
C 0.735 -0.198 -3.068
H -1.636 -0.014 -0.425
C -1.319 0.551 0.451
N -1.311 2.726 -1.660
F 1.111 -1.473 -2.923
H 0.022 -1.826 -0.249
C 0.866 0.758 -0.862
H -1.423 0.026 2.449
C 0.780 -1.462 0.443
C -0.639 2.780 -0.481
C 0.107 -1.046 1.752
H 0.419 1.723 0.970
H -1.269 1.907 -2.238
F 1.832 0.501 -3.363
H -2.159 1.185 0.730
H 2.268 0.088 0.567
O -0.502 3.812 0.147
C -0.151 -2.288 2.612
H 1.570 1.495 -1.247
C -0.128 1.451 0.068
O -1.022 -3.143 1.992
H -1.759 -2.598 1.684
Br -0.828 -1.738 4.391
H 1.430 -2.308 0.664
F 1.039 -0.269 2.468
H 2.299 -0.824 -0.923
H 0.772 -2.812 2.834
C 1.633 -0.367 -0.193
O 0.085 0.273 -1.996

Harmonic vibrations (cm^-1): 18, 30, 37, 50, 72, 93, 116, 128, 150, 167, 204, 219, 236, 270, 293, 302, 329, 368, 373, 391, 401, 440, 451, 491, 509, 534, 559, 572, 596, 605, 628, 662, 681, 684, 714, 720, 762, 775, 858, 878, 888, 928, 955, 968, 1017, 1040, 1086, 1100, 1111, 1121, 1139, 1151, 1158, 1205, 1219, 1238, 1247, 1258, 1281, 1288, 1305, 1321, 1333, 1373, 1384, 1386, 1406, 1409, 1421, 1431, 1449, 1485, 1498, 1510, 1526, 1628, 1764, 3067, 3069, 3076, 3088, 3100, 3115, 3118, 3125, 3156, 3554, 3593, 3726, 3731
Zero-point energy: 151.4 kcal/mol
Entropy at 298.15 K (vibrations below 60 cm^-1 counted as 60): 587.9 J/(mol K)
Rotational constants (GHz): 0.519, 0.153, 0.132

NC(=O)[C@H]1CN[C@H](F)C[C@]2(C(F)(F)F)CNC[C@H]([N+](=O)[O-])[C@@H]12, C11H16F4N4O3

38
NC(=O)[C@H]1CN[C@H](F)C[C@]2(C(F)(F)F)CNC[C@H]([N+](=O)[O-])[C@@H]12 C11H16F4N4O3
H 0.699 -1.820 1.227
H 0.508 2.206 -1.192
H 1.185 0.078 -1.086
H -2.341 -3.144 0.650
F -1.531 3.466 -1.651
C -1.858 -1.574 -0.488
C -0.152 2.193 -0.323
O -3.016 -1.265 -0.702
H -2.272 2.567 -0.033
H 1.480 2.243 1.827
C 1.630 1.401 1.154
H -0.421 0.692 -2.659
C 1.281 -1.342 0.447
C -1.582 2.309 -0.833
H -0.678 -3.106 0.242
C -1.251 0.216 -2.135
O 2.355 -2.162 -1.455
N -2.096 1.225 -1.549
C 2.596 -0.779 1.004
H -1.839 -0.303 -2.890
O 1.222 -3.572 -0.264
H 0.057 3.108 0.232
N 1.649 -2.445 -0.504
N 2.388 0.379 1.838
H 3.226 -0.497 0.158
N -1.547 -2.607 0.343
F -1.952 0.458 1.309
C 0.256 0.989 0.546
C -0.729 0.814 1.698
C -0.692 -0.843 -1.168
C 0.483 -0.279 -0.323
F -0.859 1.957 2.387
H -2.942 0.832 -1.174
H -0.229 -1.604 -1.810
H 1.950 0.122 2.710
H 2.236 1.761 0.318
H 3.115 -1.551 1.570
F -0.327 -0.120 2.580

Harmonic vibrations (cm^-1): 56, 73, 75, 92, 115, 123, 125, 150, 165, 174, 208, 237, 254, 261, 282, 295, 308, 326, 332, 341, 371, 396, 424, 448, 496, 504, 517, 545, 552, 567, 575, 594, 604, 640, 655, 693, 708, 724, 744, 760, 776, 802, 831, 880, 895, 912, 952, 958, 962, 1017, 1021, 1035, 1056, 1072, 1106, 1113, 1135, 1143, 1149, 1181, 1194, 1202, 1219, 1241, 1245, 1268, 1274, 1297, 1305, 1321, 1333, 1350, 1353, 1363, 1381, 1386, 1390, 1394, 1400, 1415, 1423, 1438, 1463, 1478, 1490, 1501, 1503, 1518, 1543, 1603, 1659, 1752, 3000, 3009, 3038, 3051, 3054, 3060, 3097, 3109, 3110, 3113, 3118, 3159, 3540, 3566, 3635, 3671
Zero-point energy: 188.0 kcal/mol
Entropy at 298.15 K (vibrations below 60 cm^-1 counted as 60): 581.4 J/(mol K)
Rotational constants (GHz): 0.385, 0.280, 0.237

NC(=O)[C@H]1CN[C@H](F)C[C@]2(C(F)(F)F)CNC[C@@H]([N+](=O)[O-])[C@@H]12, C11H16F4N4O3

38
NC(=O)[C@H]1CN[C@H](F)C[C@]2(C(F)(F)F)CNC[C@@H]([N+](=O)[O-])[C@@H]12 C11H16F4N4O3
C 0.445 0.484 0.427
N 1.128 0.231 -2.983
F -0.484 -1.753 -1.501
H 2.448 0.971 1.034
H -1.153 2.545 -0.702
C -2.532 0.388 -1.079
C 1.777 0.114 1.091
C -0.713 -0.559 0.589
H -2.985 -0.500 -1.513
N 2.563 -0.981 0.416
H 0.514 -1.776 3.478
C 1.551 -0.282 2.541
C -0.730 -1.887 -0.198
C -0.653 1.913 -1.443
C 0.639 1.354 -0.845
H 1.219 0.621 3.076
C 1.633 0.835 -1.882
H 1.795 -0.238 -3.570
O 2.823 1.054 -1.726
N 0.578 -1.350 2.566
C -2.056 0.161 0.345
H 2.485 -0.622 2.978
O 3.626 -1.272 0.937
N -1.542 0.880 -1.955
O 2.113 -1.484 -0.595
H -2.851 -0.380 0.856
C -0.725 -0.931 2.095
F -1.978 -2.412 -0.110
H -1.097 -0.043 2.631
H 1.176 2.225 -0.460
H -1.439 -1.737 2.257
H 0.191 -0.132 -2.928
H 0.087 1.240 1.140
H -1.955 1.133 -2.841
H -1.998 1.141 0.820
F 0.078 -2.822 0.275
H -0.379 2.563 -2.272
F -3.601 1.311 -0.949

Harmonic vibrations (cm^-1): 49, 72, 91, 98, 123, 129, 147, 152, 164, 192, 202, 225, 248, 249, 289, 301, 314, 335, 344, 360, 392, 398, 432, 455, 484, 499, 533, 536, 553, 570, 590, 615, 615, 630, 638, 692, 713, 733, 759, 765, 806, 842, 858, 870, 883, 909, 933, 946, 969, 997, 1022, 1033, 1060, 1066, 1108, 1120, 1129, 1135, 1151, 1168, 1196, 1201, 1233, 1246, 1252, 1267, 1278, 1290, 1308, 1328, 1334, 1342, 1359, 1367, 1381, 1387, 1390, 1399, 1407, 1426, 1432, 1444, 1455, 1488, 1491, 1501, 1510, 1515, 1522, 1625, 1629, 1754, 2934, 2942, 2968, 3016, 3037, 3068, 3098, 3099, 3103, 3108, 3124, 3134, 3564, 3575, 3578, 3700
Zero-point energy: 188.0 kcal/mol
Entropy at 298.15 K (vibrations below 60 cm^-1 counted as 60): 574.5 J/(mol K)
Rotational constants (GHz): 0.406, 0.305, 0.241